Bonds broken and formed (calculated, isolated molecules, 298.15 K, bond dissociation enthalpies in kJ/mol, ±2 kJ/mol)

COC(=O)C1CC(C=O)C(=O)O1 + hydrogen ([H][H]) -> methanol (CO) + O=CC1CC(C=O)C(=O)O1; broken O-C in COC(=O)C1CC(C=O)C(=O)O1 425.3, H-H in hydrogen ([H][H]) 435.4; formed O-H in methanol (CO) 438.1, C-H in O=CC1CC(C=O)C(=O)O1 378.1; ΔH 860.7 - 816.2 = 44.5 kJ/mol